# Geometry and vibrations, calculated (gas phase, Å, at the energy minimum)

## O=C(/C=C/CF)CCc1ccccc1, C12H13FO

27
O=C(/C=C/CF)CCc1ccccc1
C -0.7607 4.0528 0.2534
C 0.2463 0.5219 1.2372
C 1.6316 3.8786 0.1069
H -0.5270 0.3914 1.9943
C 0.3290 1.9638 0.8180
F -0.9163 -4.5572 -2.7540
H -1.0025 -0.1081 -0.4214
H 0.5270 5.6617 -0.3542
C -0.0578 -0.3882 0.0553
O 0.0115 -2.2340 1.5694
H 0.7019 -0.2812 -0.7254
C -0.7330 -5.1292 -1.5105
H -1.6277 -5.7061 -1.2712
C -0.8285 2.7296 0.6736
H 1.1840 0.2088 1.6954
H 0.1111 -5.8176 -1.5794
H -1.7902 2.2869 0.9018
H -1.6676 4.6328 0.1549
C -0.1402 -1.8486 0.4275
C 1.5577 2.5550 0.5288
H -0.5510 -2.3871 -1.6875
C -0.4796 -4.1017 -0.4688
C 0.4716 4.6316 -0.0323
H 2.4651 1.9757 0.6446
C -0.4139 -2.7894 -0.6929
H 2.5942 4.3215 -0.1070
H -0.3351 -4.4640 0.5434

Frequencies (harmonic, cm-1): 16, 34, 46, 54, 80, 119, 157, 181, 226, 247, 276, 336, 390, 410, 518, 539, 560, 601, 629, 710, 731, 747, 766, 817, 842, 858, 922, 927, 952, 986, 997, 1004, 1010, 1019, 1048, 1052, 1054, 1100, 1113, 1136, 1160, 1174, 1198, 1235, 1277, 1278, 1302, 1312, 1335, 1340, 1363, 1405, 1423, 1456, 1488, 1496, 1500, 1534, 1633, 1655, 1698, 1757, 3021, 3045, 3056, 3061, 3088, 3108, 3164, 3166, 3169, 3185, 3193, 3194, 3207
Zero-point energy: 579.5 kJ/mol
Entropy at 298.15 K (vibrations below 60 cm^-1 counted as 60): 495.1 J/(mol K)
Rotational constants (GHz): 1.792, 0.214, 0.205

## OCC[C@@H]1CCC[C@@H](F)C1, C8H15FO

25
OCC[C@@H]1CCC[C@@H](F)C1
H -1.3723 3.9102 -0.2347
C -0.2874 1.0099 -1.0994
H 0.2216 1.2393 1.6162
H -1.6242 -1.8126 0.3985
C 1.0986 -1.9845 0.6968
H -0.5150 -0.2610 2.1297
H -0.9523 0.8957 -1.9586
H -1.8142 0.5937 0.3116
H 0.5774 2.6494 0.0030
C 0.2523 -2.0217 -0.5552
H 1.9642 -0.0383 0.3638
H 0.8125 -1.6188 -1.4021
C 1.3536 -0.5391 1.1200
H 2.0330 -2.5188 0.5257
C -1.0570 -1.2844 -0.3719
C -0.8415 0.1716 0.0570
H 0.5559 -2.5105 1.4866
H 0.1863 3.0144 -1.6812
H -1.6358 -1.3324 -1.2956
O -1.4360 2.9666 -0.3859
C -0.1595 2.4859 -0.7889
H 0.6958 0.6513 -1.4127
H 1.9329 -0.5223 2.0434
F -0.0258 -3.3524 -0.8771
C 0.0370 0.2087 1.3109

Frequencies (harmonic, cm-1): 33, 101, 132, 161, 237, 259, 309, 319, 344, 378, 432, 469, 487, 550, 630, 756, 822, 849, 881, 904, 926, 949, 981, 1022, 1042, 1062, 1085, 1088, 1108, 1120, 1156, 1175, 1208, 1226, 1258, 1281, 1294, 1315, 1318, 1343, 1350, 1370, 1382, 1394, 1410, 1416, 1423, 1455, 1480, 1491, 1493, 1505, 1514, 1536, 3008, 3026, 3032, 3032, 3036, 3036, 3047, 3051, 3068, 3082, 3083, 3087, 3089, 3099, 3861
Zero-point energy: 591.3 kJ/mol
Entropy at 298.15 K (vibrations below 60 cm^-1 counted as 60): 410.6 J/(mol K)
Rotational constants (GHz): 2.515, 0.734, 0.648